Calculated positions (Å), relaxed molecules. Atoms in the order of the SMILES, hydrogens last

F[C@H]1C[C@@H]1/C=C/C1CC1

atom x y z
F1 3.380 1.841 -1.087
C2 2.246 1.076 -1.091
C3 2.412 -0.394 -1.227
C4 1.986 0.209 0.097
C5 0.610 0.077 0.626
C6 -0.304 -0.787 0.179
C7 -1.701 -0.884 0.658
C8 -2.382 0.259 1.349
C9 -2.784 -0.108 -0.053
H10 1.420 1.577 -1.572
H11 3.427 -0.756 -1.280
H12 1.692 -0.933 -1.823
H13 2.774 0.259 0.837
H14 0.347 0.756 1.430
H15 -0.027 -1.487 -0.604
H16 -1.997 -1.873 0.984
H17 -3.067 0.026 2.150
H18 -1.827 1.176 1.479
H19 -2.467 0.552 -0.846
H20 -3.739 -0.587 -0.205

Double bond: C5=C6

Angles: F1–C2–C3 117°, F1–C2–C4 118°, C3–C2–C4 61°, C2–C3–C4 60°, C2–C4–C3 59°, C2–C4–C5 120°, C3–C4–C5 123°, C4–C5–C6 125°, C5–C6–C7 125°, C6–C7–C8 122°, C6–C7–C9 119°, C8–C7–C9 60°, C7–C8–C9 60°, C7–C9–C8 60°

C=C[C@H](Cc1ccccc1)S/C=C/[S@@](C)=O

atom x y z
C1 -2.878 -3.743 0.513
C2 -2.267 -3.029 -0.430
C3 -1.426 -1.823 -0.148
C4 -2.069 -0.566 -0.753
C5 -1.285 0.696 -0.527
C6 -1.256 1.293 0.734
C7 -0.512 2.444 0.961
C8 0.207 3.021 -0.080
C9 0.187 2.436 -1.340
C10 -0.552 1.277 -1.559
S11 0.242 -2.143 -0.821
C12 1.215 -1.176 0.250
C13 2.492 -0.863 0.029
S14 3.372 -0.026 1.323
C15 3.684 1.486 0.401
O16 2.383 0.315 2.373
H17 -2.773 -3.497 1.561
H18 -3.496 -4.592 0.259
H19 -2.390 -3.293 -1.475
H20 -1.308 -1.704 0.930
H21 -2.206 -0.730 -1.824
H22 -3.065 -0.470 -0.310
H23 -1.822 0.852 1.546
H24 -0.491 2.885 1.947
H25 0.779 3.924 0.093
H26 0.744 2.881 -2.154
H27 -0.560 0.818 -2.539
H28 0.761 -0.848 1.180
H29 3.059 -1.142 -0.850
H30 4.271 1.251 -0.485
H31 4.243 2.148 1.058
H32 2.721 1.919 0.134

Double bonds: C1=C2, C12=C13, S14=O16
Aromatic bonds: C5:C6, C5:C10, C6:C7, C7:C8, C8:C9, C9:C10

Angles: C1–C2–C3 124°, C2–C3–C4 110°, C2–C3–S11 108°, C4–C3–S11 112°, C3–C4–C5 114°, C4–C5–C6 120°, C4–C5–C10 121°, C6–C5–C10 119°, C5–C6–C7 121°, C6–C7–C8 120°, C7–C8–C9 120°, C8–C9–C10 120°, C5–C10–C9 121°, C3–S11–C12 101°, S11–C12–C13 124°, C12–C13–S14 118°, C13–S14–C15 96°, C13–S14–O16 107°, C15–S14–O16 107°

CN(C)[C@H]1C=C1N

atom x y z
C1 1.505 -0.874 0.454
N2 0.559 0.225 0.521
C3 0.373 0.644 1.899
C4 -0.711 -0.177 -0.052
C5 -1.694 0.849 -0.523
C6 -1.040 0.197 -1.439
N7 -0.796 -0.135 -2.740
H8 1.645 -1.176 -0.584
H9 1.169 -1.754 1.025
H10 2.468 -0.558 0.851
H11 -0.029 -0.163 2.532
H12 -0.318 1.485 1.933
H13 1.327 0.962 2.319
H14 -1.080 -1.128 0.359
H15 -2.435 1.565 -0.228
H16 -1.060 0.559 -3.418
H17 0.116 -0.522 -2.910

Double bond: C5=C6

Angles: C1–N2–C3 110°, C1–N2–C4 110°, C3–N2–C4 110°, N2–C4–C5 121°, N2–C4–C6 120°, C5–C4–C6 52°, C4–C5–C6 63°, C4–C6–C5 65°, C4–C6–N7 143°, C5–C6–N7 152°

C[S@](=O)C[C@](O)(C#N)C1CCC1

atom x y z
C1 0.380 1.313 3.412
S2 -1.099 0.618 2.677
O3 -1.050 -0.854 2.933
C4 -0.700 0.854 0.913
C5 0.090 -0.289 0.256
O6 -0.592 -1.507 0.375
C7 1.455 -0.392 0.837
N8 2.533 -0.439 1.253
C9 0.258 0.024 -1.230
C10 0.849 -1.072 -2.141
C11 -0.162 -0.636 -3.225
C12 -1.007 0.029 -2.115
H13 1.266 0.795 3.062
H14 0.260 1.179 4.485
H15 0.415 2.375 3.177
H16 -0.189 1.812 0.810
H17 -1.660 0.906 0.403
H18 -0.797 -1.620 1.320
H19 0.816 0.957 -1.332
H20 1.910 -1.015 -2.369
H21 0.608 -2.057 -1.748
H22 -0.635 -1.416 -3.814
H23 0.270 0.107 -3.893
H24 -1.748 -0.662 -1.718
H25 -1.472 0.989 -2.330

Double bond: S2=O3
Triple bond: C7#N8

Angles: C1–S2–O3 107°, C1–S2–C4 100°, O3–S2–C4 107°, S2–C4–C5 115°, C4–C5–O6 111°, C4–C5–C7 111°, C4–C5–C9 109°, O6–C5–C7 111°, O6–C5–C9 108°, C7–C5–C9 107°, C5–C7–N8 177°, C5–C9–C10 118°, C5–C9–C12 118°, C10–C9–C12 89°, C9–C10–C11 88°, C10–C11–C12 89°, C9–C12–C11 88°